Electron affinities of radicals (computed, isolated molecules, 298.15 K, ±0.02 eV)

radical: anion, electron affinity (eV)
[CH2]C(=O)N=CC(=O)O: [CH2-]C(=O)N=CC(=O)O, 2.892
CC(=O)N=CC([O])=O: CC(=O)N=CC(=O)[O-], 4.302